Reaction energies (calculated, gas phase, 298.15 K, ±3 to 5 kJ/mol)

reaction: type, reaction enthalpy (kJ/mol), ΔG (kJ/mol), log10 K
O=C(O)C1CCCC(S)C1 + ClCl → O=C(O)C1CC(S)CC(Cl)C1 + Cl: chlorination of a saturated carbon, -131, -128, 22.4
O=C(O)C1CCCC(S)C1 + C → CC1CCCC(S)C1 + O=CO: exchange of groups with methane, 36, 28, -4.9
O=C(O)C1CCCC(S)C1 + ClCl → O=C(O)C1CCCC(S)(Cl)C1 + Cl: chlorination of a saturated carbon, -127, -123, 21.5
O=C(O)C1CCCC(S)C1 → SC1CCCCC1 + O=C=O: loss of carbon dioxide, -24, -68, 11.9
OC(c1ncon1)c1cc(OC(F)(F)F)ccc1C(F)F + ClCl → OC(Cl)(c1ncon1)c1cc(OC(F)(F)F)ccc1C(F)F + Cl: chlorination of a saturated carbon, -116, -111, 19.4
OC(c1ncon1)c1cc(OC(F)(F)F)ccc1C(F)F + ClCl → OC(c1noc(Cl)n1)c1cc(OC(F)(F)F)ccc1C(F)F + Cl: chlorination of the aromatic ring, -105, -100, 17.5
OC(c1ncon1)c1cc(OC(F)(F)F)ccc1C(F)F + C → Cc1ccc(OC(F)(F)F)cc1C(O)c1ncon1 + FCF: exchange of groups with methane, 20, 10, -1.7
C=NOC(=O)COC(C)=O + C → C=NOC(=O)COC=O + CC: exchange of groups with methane, 44, 43, -7.5
C=NOC(=O)COC(C)=O + [H][H] → CNOC(=O)COC(C)=O: hydrogenation of the C=N bond, -89, -54, 9.5
C=NOC(=O)COC(C)=O + C → C=NOC(C)=O + COC(C)=O: exchange of groups with methane, 7, -4, 0.8
C=NOC(=O)COC(C)=O + ClCl → C=NOC(=O)COC(=O)CCl + Cl: chlorination of a saturated carbon, -95, -91, 16.0
CC#CCC(SC)C(=O)O + C → CC#CCC(C)SC + O=CO: exchange of groups with methane, 32, 22, -3.9
CC#CCC(SC)C(=O)O + CN → CC#CCC(SC)C(=O)NC + O: condensation of the acid with methylamine, -35, -32, 5.6
CC#CCC(SC)C(=O)O + C → C#CCC(SC)C(=O)O + CC: exchange of groups with methane, 32, 33, -5.7
CC#CCC(SC)C(=O)O + OO → CC#CCC(C(=O)O)S(C)=O + O: oxidation of the sulfur atom with hydrogen peroxide, -223, -214, 37.5
Brc1nc(C2CC2)co1 + ClCl → Clc1oc(Br)nc1C1CC1 + Cl: chlorination of the aromatic ring, -109, -106, 18.6
Brc1nc(C2CC2)co1 + O[N+](=O)[O-] → O=[N+]([O-])c1oc(Br)nc1C1CC1 + O: nitration of the aromatic ring with nitric acid, -111, -104, 18.3
Brc1nc(C2CC2)co1 + Cl → Clc1nc(C2CC2)co1 + Br: exchange of bromine for chlorine, 2, 2, -0.4
Brc1nc(C2CC2)co1 + ClCl → ClC1(c2coc(Br)n2)CC1 + Cl: chlorination of a saturated carbon, -131, -127, 22.2
COC(=O)c1ccc(N(C)C)nn1 + O → CN(C)c1ccc(C(=O)O)nn1 + CO: hydrolysis of the C(=O)-O bond, 5, 1, -0.1
COC(=O)c1ccc(N(C)C)nn1 + ClCl → COC(=O)c1cc(Cl)c(N(C)C)nn1 + Cl: chlorination of the aromatic ring, -103, -97, 17.0
COC(=O)c1ccc(N(C)C)nn1 + ClCl → COC(=O)c1ccc(N(C)CCl)nn1 + Cl: chlorination of a saturated carbon, -132, -126, 22.2
COC(=O)c1ccc(N(C)C)nn1 + ClCl → COC(=O)c1nnc(N(C)C)cc1Cl + Cl: chlorination of the aromatic ring, -101, -99, 17.3
O=C(NC1(S(=O)(=O)c2nncs2)CCCC1)c1ccccn1 + ClCl → O=C(NC1(S(=O)(=O)c2nncs2)CCC(Cl)C1)c1ccccn1 + Cl: chlorination of a saturated carbon, -124, -121, 21.3
O=C(NC1(S(=O)(=O)c2nncs2)CCCC1)c1ccccn1 + ClCl → O=C(NC1(S(=O)(=O)c2nncs2)CCCC1)c1cc(Cl)ccn1 + Cl: chlorination of the aromatic ring, -122, -118, 20.6
O=C(NC1(S(=O)(=O)c2nncs2)CCCC1)c1ccccn1 + O → NC1(S(=O)(=O)c2nncs2)CCCC1 + O=C(O)c1ccccn1: hydrolysis of the C(=O)-N bond, 16, 5, -0.8
O=C(NC1(S(=O)(=O)c2nncs2)CCCC1)c1ccccn1 + O[N+](=O)[O-] → O=C(NC1(S(=O)(=O)c2nncs2)CCCC1)c1ncccc1[N+](=O)[O-] + O: nitration of the aromatic ring with nitric acid, -88, -81, 14.1
Cc1cccc(NC(=O)CCO)c1 + ClCl → O=C(CCO)Nc1cccc(CCl)c1 + Cl: chlorination of a saturated carbon, -113, -108, 18.9
Cc1cccc(NC(=O)CCO)c1 + O[N+](=O)[O-] → Cc1cc(NC(=O)CCO)cc([N+](=O)[O-])c1 + O: nitration of the aromatic ring with nitric acid, -128, -122, 21.3
Cc1cccc(NC(=O)CCO)c1 + O → Cc1cccc(N)c1 + O=C(O)CCO: hydrolysis of the C(=O)-N bond, 10, 3, -0.5
Cc1cccc(NC(=O)CCO)c1 + O[N+](=O)[O-] → Cc1ccc([N+](=O)[O-])c(NC(=O)CCO)c1 + O: nitration of the aromatic ring with nitric acid, -130, -122, 21.4